**Computed bond lengths and angles of Nc1cc(-c2ccc(F)cc2)no1 (gas phase, atoms numbered as in the SMILES, hydrogens last)**

| bond | length (Å) |
| --- | --- |
| N1-C2 | 1.372 |
| C2:C3 | 1.360 |
| C3:C4 | 1.422 |
| C4-C5 | 1.468 |
| C5:C6 | 1.398 |
| C6:C7 | 1.386 |
| C7:C8 | 1.385 |
| C8-F9 | 1.342 |
| C8:C10 | 1.381 |
| C10:C11 | 1.390 |
| C4:N12 | 1.313 |
| N12:O13 | 1.406 |
| O13:C2 | 1.336 |
| C11:C5 | 1.394 |

| angle | value (degrees) |
| --- | --- |
| N1-C2-C3 | 133.6 |
| N1-C2-O13 | 115.6 |
| C3-C2-O13 | 110.8 |
| C2-C3-C4 | 103.2 |
| C3-C4-C5 | 128.1 |
| C3-C4-N12 | 112.1 |
| C5-C4-N12 | 119.9 |
| C4-C5-C6 | 120.4 |
| C4-C5-C11 | 120.5 |
| C6-C5-C11 | 119.1 |
| C5-C6-C7 | 120.6 |
| C6-C7-C8 | 118.6 |
| C7-C8-F9 | 118.8 |
| C7-C8-C10 | 122.3 |